Calculated conformers (isolated molecules, atoms numbered as in the SMILES, hydrogens last, machine-learned potential, ±0.1 kcal/mol)

CC(=O)/C=C(/O)CC(C)C:

{"conformer": "1", "shape": "C1-C2-C4-C5 -176°; C4-C5-O6-H15 0°; C4-C5-C7-C8 -80°; C5-C7-C8-C9 -61°", "energy_above_the_lowest_kcal_per_mol": 0.00}
{"conformer": "2", "shape": "C1-C2-C4-C5 -173°; C4-C5-O6-H15 1°; C4-C5-C7-C8 -82°; C5-C7-C8-C9 -61°", "energy_above_the_lowest_kcal_per_mol": 0.01}
{"conformer": "3", "shape": "C1-C2-C4-C5 173°; C4-C5-O6-H15 -2°; C4-C5-C7-C8 108°; C5-C7-C8-C9 -64°", "energy_above_the_lowest_kcal_per_mol": 0.13}
{"conformer": "4", "shape": "C1-C2-C4-C5 172°; C4-C5-O6-H15 179°; C4-C5-C7-C8 109°; C5-C7-C8-C9 -62°", "energy_above_the_lowest_kcal_per_mol": 0.76}
{"conformer": "5", "shape": "C1-C2-C4-C5 176°; C4-C5-O6-H15 -1°; C4-C5-C7-C8 100°; C5-C7-C8-C9 64°", "energy_above_the_lowest_kcal_per_mol": 1.32}

CC(=O)/C=C(\O)CC(C)C:

{"conformer": "1", "shape": "C1-C2-C4-C5 -180°; C4-C5-O6-H15 0°; C4-C5-C7-C8 121°; C5-C7-C8-C9 -60°; hydrogen bond O6-H···O3 1.64 Å", "energy_above_the_lowest_kcal_per_mol": 0.00}
{"conformer": "2", "shape": "C1-C2-C4-C5 180°; C4-C5-O6-H15 0°; C4-C5-C7-C8 84°; C5-C7-C8-C9 59°; hydrogen bond O6-H···O3 1.64 Å", "energy_above_the_lowest_kcal_per_mol": 0.98}
{"conformer": "3", "shape": "C1-C2-C4-C5 -178°; C4-C5-O6-H15 0°; C4-C5-C7-C8 88°; C5-C7-C8-C9 -176°; hydrogen bond O6-H···O3 1.63 Å", "energy_above_the_lowest_kcal_per_mol": 1.08}
{"conformer": "4", "shape": "C1-C2-C4-C5 -179°; C4-C5-O6-H15 0°; C4-C5-C7-C8 101°; C5-C7-C8-C9 -61°; hydrogen bond O6-H···O3 1.62 Å", "energy_above_the_lowest_kcal_per_mol": 1.61}
{"conformer": "5", "shape": "C1-C2-C4-C5 -179°; C4-C5-O6-H15 0°; C4-C5-C7-C8 6°; C5-C7-C8-C9 62°; hydrogen bond O6-H···O3 1.63 Å", "energy_above_the_lowest_kcal_per_mol": 4.26}

CC(=O)/C=C(/O)CC(F)F:

{"conformer": "1", "shape": "C1-C2-C4-C5 -170°; C4-C5-O6-H15 3°; C4-C5-C7-C8 -80°; C5-C7-C8-F9 -177°", "energy_above_the_lowest_kcal_per_mol": 0.00}
{"conformer": "2", "shape": "C1-C2-C4-C5 -168°; C4-C5-O6-H15 168°; C4-C5-C7-C8 -95°; C5-C7-C8-F9 -60°", "energy_above_the_lowest_kcal_per_mol": 0.01}
{"conformer": "3", "shape": "C1-C2-C4-C5 166°; C4-C5-O6-H15 -167°; C4-C5-C7-C8 98°; C5-C7-C8-F9 60°", "energy_above_the_lowest_kcal_per_mol": 0.05}
{"conformer": "4", "shape": "C1-C2-C4-C5 -176°; C4-C5-O6-H15 -171°; C4-C5-C7-C8 127°; C5-C7-C8-F9 -53°", "energy_above_the_lowest_kcal_per_mol": 0.90}
{"conformer": "5", "shape": "C1-C2-C4-C5 -172°; C4-C5-O6-H15 -1°; C4-C5-C7-C8 124°; C5-C7-C8-F9 179°", "energy_above_the_lowest_kcal_per_mol": 1.30}

CC(=O)/C=C(\O)CCF:

{"conformer": "1", "shape": "C1-C2-C4-C5 179°; C4-C5-O6-H14 0°; C4-C5-C7-C8 116°; C5-C7-C8-F9 -67°; hydrogen bond O6-H···O3 1.64 Å", "energy_above_the_lowest_kcal_per_mol": 0.00}
{"conformer": "2", "shape": "C1-C2-C4-C5 179°; C4-C5-O6-H14 0°; C4-C5-C7-C8 -116°; C5-C7-C8-F9 -179°; hydrogen bond O6-H···O3 1.64 Å", "energy_above_the_lowest_kcal_per_mol": 0.38}
{"conformer": "3", "shape": "C1-C2-C4-C5 179°; C4-C5-O6-H14 0°; C4-C5-C7-C8 -9°; C5-C7-C8-F9 69°; hydrogen bond O6-H···O3 1.64 Å", "energy_above_the_lowest_kcal_per_mol": 0.71}
{"conformer": "4", "shape": "C1-C2-C4-C5 179°; C4-C5-O6-H14 -1°; C4-C5-C7-C8 75°; C5-C7-C8-F9 61°; hydrogen bond O6-H···O3 1.64 Å", "energy_above_the_lowest_kcal_per_mol": 2.14}